Effects of one substituent, calculated (gas phase, 298.15 K, from a machine-learned potential, ±0.5 kcal/mol)

Bond dissociation enthalpy

| substituent | molecule | product | bond dissociation enthalpy (kcal/mol) |
| --- | --- | --- | --- |
| hydroxymethyl | [N-]=[N+]=NC(=O)c1cccc(CCO)c1 | [N-]=[N+]=NC(=O)c1[c]c(CCO)ccc1 + [H] | 113.2 |
| isopropyl | CC(C)Cc1cccc(C(=O)N=[N+]=[N-])c1 | CC(C)Cc1[c]c(C(=O)N=[N+]=[N-])ccc1 + [H] | 113.3 |
| ethyl | CCCc1cccc(C(=O)N=[N+]=[N-])c1 | CCCc1[c]c(C(=O)N=[N+]=[N-])ccc1 + [H] | 113.4 |
| H | Cc1cccc(C(=O)N=[N+]=[N-])c1 | Cc1[c]c(C(=O)N=[N+]=[N-])ccc1 + [H] | 113.4 |
| hydroxy | [N-]=[N+]=NC(=O)c1cccc(CO)c1 | [N-]=[N+]=NC(=O)c1[c]c(CO)ccc1 + [H] | 113.6 |

Deprotonation enthalpy

| substituent | molecule | product | deprotonation enthalpy (kcal/mol) |
| --- | --- | --- | --- |
| nitro | CC#CCC(=O)C(O)[N+](=O)[O-] | CC#CCC(=O)[C-](O)[N+](=O)[O-] | 329.6 |
| ethynyl | C#CC(O)C(=O)CC#CC | C#C[C-](O)C(=O)CC#CC | 342.8 |
| phenyl | CC#CCC(=O)C(O)c1ccccc1 | CC#CCC(=O)[C-](O)c1ccccc1 | 347.2 |
| 4-methylphenyl | CC#CCC(=O)C(O)c1ccc(C)cc1 | CC#CCC(=O)[C-](O)c1ccc(C)cc1 | 348.4 |
| fluoro | CC#CCC(=O)C(O)F | CC#CCC(=O)[C-](O)F | 364.2 |